Deprotonation enthalpies (calculated, gas phase, 298.15 K, ±0.5 kcal/mol)

**CSC1CCC(S)C1**

{"ion_formed": "CSC1CCC([S-])C1", "atom": "S", "deprotonation_enthalpy_kcal_per_mol": 347.4}

**N#CCCC(CC(=O)O)=NO**

{"ion_formed": "N#CCCC(CC(=O)[O-])=NO", "atom": "O", "deprotonation_enthalpy_kcal_per_mol": 330.2}
{"ion_formed": "N#CCCC([CH-]C(=O)O)=NO", "atom": "C", "deprotonation_enthalpy_kcal_per_mol": 340.7}
{"ion_formed": "N#C[CH-]CC(CC(=O)O)=NO", "atom": "C", "deprotonation_enthalpy_kcal_per_mol": 362.1}